Bonds broken and formed (calculated, gas phase, 298.15 K, bond dissociation enthalpies in kJ/mol, machine-learned potential, ±3 kJ/mol):

C=CCC1C(=O)NC(=O)C1c1ccco1 + ammonia (N) -> NCC1C(=O)NC(=O)C1c1ccco1 + ethylene (C=C); broken C-C in C=CCC1C(=O)NC(=O)C1c1ccco1 426.7, N-H in ammonia (N) 448.6; formed C-N in NCC1C(=O)NC(=O)C1c1ccco1 370.8, C-H in ethylene (C=C) 462.1; ΔH 875.3 - 832.9 = 42.4 kJ/mol